Computed proton affinities (isolated molecules, 298.15 K, from a machine-learned potential, ±2 kJ/mol)

**CN(C)CC=CCCN**

| ion formed | atom | proton affinity (kJ/mol) |
| --- | --- | --- |
| C[NH+](C)CC=CCCN | N | 987 |

**CN(C)CC=CCCO**

| ion formed | atom | proton affinity (kJ/mol) |
| --- | --- | --- |
| C[NH+](C)CC=CCCO | N | 1005 |

**CN(C)CC=CCS**

| ion formed | atom | proton affinity (kJ/mol) |
| --- | --- | --- |
| C[NH+](C)CC=CCS | N | 977 |
| CN(C)CC=CC[SH2+] | S | 807 |

**COC(=O)CC=CCF**

| ion formed | atom | proton affinity (kJ/mol) |
| --- | --- | --- |
| COC(=[OH+])CC=CCF | O | 861 |
| C[OH+]C(=O)CC=CCF | O | 788 |

**COC(=O)CC=CCS**

| ion formed | atom | proton affinity (kJ/mol) |
| --- | --- | --- |
| COC(=[OH+])CC=CCS | O | 877 |
| COC(=O)CC=CC[SH2+] | S | 830 |
| C[OH+]C(=O)CC=CCS | O | 777 |

**COCC=CCC(C)C**

| ion formed | atom | proton affinity (kJ/mol) |
| --- | --- | --- |
| C[OH+]CC=CCC(C)C | O | 839 |

**COCC=CCN(C)C**

| ion formed | atom | proton affinity (kJ/mol) |
| --- | --- | --- |
| COCC=CC[NH+](C)C | N | 977 |

**COCC=CCOC**

| ion formed | atom | proton affinity (kJ/mol) |
| --- | --- | --- |
| COCC=CC[OH+]C | O | 896 |

**COCC=CCOOC**

| ion formed | atom | proton affinity (kJ/mol) |
| --- | --- | --- |
| COOCC=CC[OH+]C | O | 887 |
| COCC=CC[OH+]OC | O | 802 |

**CSCC=CCBr**

| ion formed | atom | proton affinity (kJ/mol) |
| --- | --- | --- |
| C[SH+]CC=CCBr | S | 839 |

**CSCC=CCC(=O)O**

| ion formed | atom | proton affinity (kJ/mol) |
| --- | --- | --- |
| C[SH+]CC=CCC(=O)O | S | 861 |
| CSCC=CCC(O)=[OH+] | O | 837 |

**CSCC=CCC(C)=O**

| ion formed | atom | proton affinity (kJ/mol) |
| --- | --- | --- |
| C[SH+]CC=CCC(C)=O | S | 888 |
| CSCC=CCC(C)=[OH+] | O | 859 |